**Enthalpies of homolysis of Cc1ccc(C2C=CC3=CC=CC32)cc1, calculated (isolated molecules, 298.15 K, ±3 kJ/mol)**

{"bond": "C-C", "radicals_formed": "[CH3] + [c]1ccc(C2C=CC3=CC=CC32)cc1", "enthalpy_of_homolysis_kj_per_mol": 432}
{"bond": "C-C", "radicals_formed": "Cc1cc[c]cc1 + [CH]1C=CC2=CC=CC12", "enthalpy_of_homolysis_kj_per_mol": 352}
{"bond": "C-H", "radicals_formed": "[CH2]c1ccc(C2C=CC3=CC=CC32)cc1 + [H]", "enthalpy_of_homolysis_kj_per_mol": 373}
{"bond": "C-H", "radicals_formed": "Cc1[c]cc(C2C=CC3=CC=CC32)cc1 + [H]", "enthalpy_of_homolysis_kj_per_mol": 470}
{"bond": "C-H", "radicals_formed": "Cc1c[c]c(C2C=CC3=CC=CC32)cc1 + [H]", "enthalpy_of_homolysis_kj_per_mol": 471}
{"bond": "C-H", "radicals_formed": "Cc1ccc([C]2C=CC3=CC=CC23)cc1 + [H]", "enthalpy_of_homolysis_kj_per_mol": 311}
{"bond": "C-H", "radicals_formed": "Cc1ccc(C2[C]=CC3=CC=CC32)cc1 + [H]", "enthalpy_of_homolysis_kj_per_mol": 478}
{"bond": "C-H", "radicals_formed": "Cc1ccc(C2C=[C]C3=CC=CC32)cc1 + [H]", "enthalpy_of_homolysis_kj_per_mol": 479}
{"bond": "C-H", "radicals_formed": "Cc1ccc(C2C=CC3=[C]C=CC32)cc1 + [H]", "enthalpy_of_homolysis_kj_per_mol": 482}
{"bond": "C-H", "radicals_formed": "Cc1ccc(C2C=CC3=C[C]=CC32)cc1 + [H]", "enthalpy_of_homolysis_kj_per_mol": 479}
{"bond": "C-H", "radicals_formed": "Cc1ccc(C2C=CC3=CC=[C]C32)cc1 + [H]", "enthalpy_of_homolysis_kj_per_mol": 484}
{"bond": "C-H", "radicals_formed": "Cc1ccc(C2C=CC3=CC=C[C]32)cc1 + [H]", "enthalpy_of_homolysis_kj_per_mol": 309}